## Geometry (calculated, gas phase, Å, at the energy minimum)

### Nc1ccc(CCCBr)cc1, C9H12BrN

Rotational constants (GHz): 1.746, 0.349, 0.313

23
Nc1ccc(CCCBr)cc1
H 1.15 -2.03 0.14
C -2.29 -0.42 -1.55
C 1.01 0.67 2.18
C 1.21 -0.64 1.76
H 0.23 0.38 -2.56
H -3.22 -0.98 -1.61
H 1.02 -1.16 -2.28
H -1.27 -1.53 -3.07
H -2.14 -0.05 -0.54
C 0.98 -1.01 0.44
C 0.34 1.23 -0.07
H 0.41 2.64 1.55
C 0.54 -0.08 -0.50
Br -2.59 1.16 -2.65
C 0.57 1.61 1.24
H 1.84 0.45 4.02
N 1.19 1.03 3.52
H 1.56 -1.38 2.48
C -1.11 -1.23 -2.03
C 0.24 -0.50 -1.91
H 1.39 2.01 3.66
H -0.00 1.97 -0.79
H -1.07 -2.14 -1.43

### Nc1ccc(CCCC(F)(F)F)cc1, C10H12F3N

Rotational constants (GHz): 1.341, 0.293, 0.277

26
Nc1ccc(CCCC(F)(F)F)cc1
F 0.49 -2.43 3.47
C -0.38 1.63 0.90
H -0.03 2.66 0.78
C 0.73 0.98 -1.27
C 0.06 -0.48 2.22
H 1.55 0.92 1.56
H 0.53 1.52 2.86
F 0.88 -0.54 4.43
C 0.75 0.30 -2.48
C -0.39 0.93 -0.43
C -1.48 0.18 -0.85
H 0.57 -1.33 -4.47
H -2.37 0.13 -0.23
N -0.35 -1.09 -4.13
H 0.09 -1.09 1.31
C 0.52 0.94 1.93
F 2.19 -1.25 2.88
H 1.63 0.36 -3.11
C -1.47 -0.50 -2.06
C 0.91 -1.17 3.25
C -0.35 -0.46 -2.89
H -0.96 -0.49 2.59
H 1.59 1.55 -0.97
H -1.40 1.68 1.29
H -0.97 -1.88 -4.19
H -2.34 -1.07 -2.37

### Nc1ccc(CCCc2ccc(F)cc2)cc1, C15H16FN

Rotational constants (GHz): 0.932, 0.229, 0.198

33
Nc1ccc(CCCc2ccc(F)cc2)cc1
C 3.14 2.87 -0.30
H -2.20 1.91 0.19
H 1.20 3.73 -0.05
H -3.84 -2.41 0.64
H -0.02 0.84 -1.66
H -0.46 0.72 1.49
N -2.12 -4.43 0.77
C -1.17 1.89 -0.17
C -0.62 -2.85 -0.28
H 1.60 -0.33 1.22
C 3.37 0.57 0.43
F 5.19 1.74 -0.49
C -2.58 -0.91 -0.24
C -1.33 -0.58 -0.75
C -2.86 -2.18 0.24
H 3.59 3.75 -0.73
H -1.71 1.06 -2.08
C 1.80 2.84 0.08
H -3.37 -0.16 -0.22
C -0.35 -1.57 -0.76
H 0.63 -1.35 -1.16
C -1.03 0.81 -1.26
C -1.87 -3.17 0.23
C 1.22 1.69 0.63
H -0.42 2.46 1.76
C 3.90 1.72 -0.12
C 2.03 0.57 0.80
H 4.00 -0.30 0.56
H -1.55 -5.17 0.39
C -0.23 1.68 1.02
H -3.10 -4.70 0.76
H -0.98 2.87 -0.62
H 0.16 -3.61 -0.30

### Nc1ccc(CCCc2ccco2)cc1, C13H15NO

Rotational constants (GHz): 1.334, 0.313, 0.274

30
Nc1ccc(CCCc2ccco2)cc1
C -0.42 1.61 -2.27
H 2.50 -0.01 1.21
C 0.57 -0.85 0.83
H 0.30 -1.23 -1.26
H -0.46 3.05 0.67
H -2.52 -4.43 0.63
C 0.13 2.19 -1.17
C -0.99 -2.47 -0.08
H -1.14 -2.45 3.29
H -0.95 1.37 0.42
C 1.10 1.61 1.07
H 1.90 0.27 -0.41
C 1.60 0.23 0.64
C -1.41 -2.83 1.20
H 1.97 3.59 -3.36
H 1.90 2.34 0.94
H -1.43 -2.96 -0.94
C 0.29 2.12 -3.41
C -0.01 -1.50 -0.26
C 1.22 2.97 -2.91
H 0.13 1.89 -4.44
H 0.58 -0.74 2.97
H -2.41 -4.22 2.28
C 0.15 -1.21 2.10
N -2.43 -3.76 1.38
O 1.14 3.03 -1.55
H -1.23 0.90 -2.27
H 0.85 1.59 2.13
C -0.83 -2.19 2.29
C -0.13 2.08 0.28

### Nc1ccc(CCCc2cccs2)cc1, C13H15NS

Rotational constants (GHz): 1.216, 0.274, 0.240

30
Nc1ccc(CCCc2cccs2)cc1
C -1.52 0.03 -1.73
H -1.67 2.06 -1.03
H 2.01 -1.46 -0.53
C -0.59 0.22 3.28
C 1.96 -1.10 -1.55
H -2.96 0.73 0.92
H -0.52 -1.54 -0.66
H -0.03 1.52 -1.31
C -0.85 0.89 0.55
H 3.38 0.01 -4.38
C 0.77 -0.94 -2.20
C -0.99 1.21 -0.91
H -1.65 0.35 -2.77
C 2.74 -0.32 -3.58
H -1.08 -2.00 -2.25
S 1.03 -0.35 -3.80
C 3.09 -0.75 -2.34
H 0.39 0.15 5.06
C -1.85 0.32 2.69
H -1.26 0.06 5.19
H 4.11 -0.81 -2.00
H -2.73 0.15 3.29
H 1.29 0.95 0.56
H -2.51 -0.25 -1.36
N -0.46 -0.17 4.62
C 0.54 0.45 2.50
C -1.97 0.65 1.35
H 1.53 0.37 2.94
C -0.61 -1.20 -1.69
C 0.41 0.78 1.15

### O=C(CCCF)OO, C4H7FO3

Rotational constants (GHz): 4.126, 1.028, 0.987

15
O=C(CCCF)OO
C -1.51 -0.04 1.15
H -1.05 0.94 1.24
H -1.60 -0.08 -0.97
O 2.32 0.35 -0.34
H 0.78 -1.38 0.46
C 1.00 0.45 -0.59
H 2.21 2.15 -0.87
C -1.18 -0.70 -0.17
H -2.59 0.05 1.29
O 2.98 1.60 -0.60
F -1.02 -0.83 2.19
C 0.31 -0.86 -0.38
H 0.51 -1.46 -1.27
H -1.66 -1.67 -0.21
O 0.49 1.49 -0.94